One bond to hydrogen stretched or pressed, computed positions (Å) and forces (meV/Å, ±9). Atoms in the order of the SMILES, hydrogens last

molecule	bond	relaxed length (Å)	length (Å)	force on H, away from its neighbour (meV/Å)	energy above the relaxed shape (meV)
C[S@](=O)[C@H]1OCOO1	C1–H10	1.089	0.958	6455	372
C#CCOC(=O)OCC	C3–H12	1.085	1.411	-4547	1004

C[S@](=O)[C@H]1OCOO1:

atom x y z Fx Fy Fz
C1 -1.163 0.255 1.883 5559 2340 1354
S2 0.110 -0.868 1.297 80 63 10
O3 1.405 -0.178 1.467 16 -27 -2
C4 -0.347 -0.632 -0.483 -13 -4 7
O5 -0.086 0.663 -0.909 -3 -10 -9
C6 1.100 0.546 -1.675 13 22 -34
O7 0.951 -0.687 -2.322 -5 14 13
O8 0.535 -1.492 -1.181 1 -5 1
H9 -1.040 0.324 2.961 95 38 -4
H10 -2.028 -0.101 1.675 -5823 -2403 -1411
H11 -1.007 1.226 1.417 83 -7 46
H12 -1.398 -0.881 -0.646 -5 3 3
H13 1.971 0.549 -1.022 1 -5 5
H14 1.114 1.321 -2.436 0 -18 21

C#CCOC(=O)OCC:

atom x y z Fx Fy Fz
C1 -1.067 -3.390 -0.357 -1 4 0
C2 -0.138 -2.848 0.184 232 -2 364
C3 0.986 -2.201 0.855 763 -1796 3060
O4 0.638 -0.894 1.331 28 -375 159
C5 0.669 0.056 0.387 15 44 -5
O6 1.028 -0.098 -0.750 20 -21 -43
O7 0.249 1.186 0.941 18 -26 -15
C8 0.204 2.315 0.043 -4 -4 4
C9 -1.044 2.285 -0.805 -38 20 -6
H10 -1.885 -3.865 -0.836 -19 -8 -27
H11 1.837 -2.131 0.182 97 -136 244
H12 1.347 -2.922 2.013 -1144 2313 -3744
H13 0.219 3.176 0.705 3 0 1
H14 1.102 2.310 -0.569 5 2 1
H15 -1.932 2.259 -0.176 21 0 -11
H16 -1.086 3.181 -1.424 5 -21 14
H17 -1.042 1.416 -1.457 1 3 3